# Computed geometry (isolated molecules, Å, at the energy minimum)

11
CH3BN4O2
H -2.627 2.031 -0.162
H 2.555 -1.686 -0.062
N 0.097 1.139 -1.205
N -1.750 1.567 -0.326
O 0.373 -1.648 1.313
N -1.334 0.548 0.396
O 1.986 -0.977 -0.363
C -0.156 0.283 -0.173
N -0.924 1.945 -1.288
H 0.979 -2.340 1.579
B 0.802 -0.862 0.291
SMILES: OB(O)c1nn[nH]n1

29
C10H15O3P
C -1.437 0.480 -0.152
H 1.441 0.802 0.304
P 1.575 -2.128 1.087
C -0.733 -0.446 -0.913
H 1.630 1.240 2.015
H 1.936 -3.432 3.484
C -0.243 1.299 -2.511
H 0.660 -2.264 3.893
H -0.984 -2.559 -1.195
H -1.962 3.763 -2.870
C 0.882 -3.182 3.352
C -1.548 1.803 -0.569
H -1.225 4.332 -1.377
O 0.562 -3.037 1.971
C 1.806 0.466 1.275
H -0.218 3.970 -2.782
H -2.095 2.512 0.039
H 0.428 -0.731 -2.693
H -1.103 -2.026 0.488
O 0.808 -2.218 -0.319
C -0.585 -1.867 -0.456
H 2.876 0.262 1.211
C -0.954 2.232 -1.754
H -1.881 0.170 0.785
C -1.094 3.654 -2.219
C -0.137 -0.023 -2.100
H 0.231 1.613 -3.432
O 1.089 -0.694 1.699
H 0.272 -3.993 3.738
SMILES: COP(OC)OCc1ccc(C)cc1

23
C7H11NO4
C 0.875 0.702 3.931
O -0.560 -0.114 -2.542
H -1.454 -2.627 -2.799
O 1.626 -0.070 1.812
H 1.109 1.045 -2.207
C 0.719 0.397 2.468
O -1.695 1.839 0.101
H 0.067 0.237 4.498
C 0.106 0.929 -1.809
N 0.171 0.653 -0.416
C -0.655 0.673 1.888
C -0.772 1.123 0.439
H 1.837 0.350 4.286
H -1.188 1.405 2.490
H -1.214 -0.265 1.972
C 0.150 -1.253 -2.652
H 0.793 1.779 4.083
H 0.039 -3.137 -3.618
H -1.013 -1.879 -4.326
H 0.924 0.093 -0.043
H -0.503 1.809 -1.970
C -0.613 -2.297 -3.407
O 1.251 -1.393 -2.180
SMILES: CC(=O)CC(=O)NCOC(C)=O

26
C8H12NO4P
H -0.790 2.545 0.238
H 2.477 -1.155 -2.108
H 4.664 -1.244 -1.096
H -4.774 -0.588 -0.327
C 2.707 0.546 0.813
N 4.310 -0.964 -0.198
C 3.089 -0.296 -0.236
O -1.701 0.791 0.631
O -2.159 -0.832 -1.266
C 0.954 0.118 -1.294
H 3.388 0.713 1.638
O -3.293 -1.024 1.060
C 1.464 1.158 0.803
H 1.181 1.800 1.628
C 0.569 0.954 -0.246
H 0.264 -0.064 -2.107
H -0.193 -1.708 0.374
C -4.533 -0.395 0.716
O -1.005 -1.645 0.887
H -5.286 -0.833 1.361
H -4.469 0.676 0.894
H 5.017 -0.519 0.361
H -1.230 1.609 -1.210
P -2.043 -0.691 0.183
C 2.196 -0.505 -1.290
C -0.803 1.555 -0.210
SMILES: CO[P@](=O)(O)OCc1ccc(N)cc1

12
C5H3ClF2S
F -1.827 0.375 2.136
H -0.668 1.208 -1.402
C 1.111 -1.503 -0.682
C -0.166 0.394 -0.901
H 0.755 -0.660 -2.632
C -0.909 1.084 1.427
S 0.692 -1.164 0.949
C 0.596 -0.604 -1.568
C -0.201 0.219 0.452
F -0.046 1.604 2.340
H -1.420 1.907 0.930
Cl 2.083 -2.859 -1.050
SMILES: FC(F)c1ccc(Cl)s1